**Isomers of C8H14N2 (calculated, isolated molecules, 298.15 K, from a machine-learned potential, ±0.2 kcal/mol)**

isomer: enthalpy above the lowest of these (kcal/mol)
C#C[C@H]1CCC[C@@H](N)[C@@H]1N: 0.0
C#C[C@H]1CCC[C@H](N)[C@H]1N: 0.3
C#C[C@H]1CCC[C@H](N)[C@@H]1N: 0.3
C#C[C@H]1CCC[C@@H](N)[C@H]1N: 1.0